Electron affinities of radicals, computed (gas phase, 298.15 K, machine-learned potential, ±0.5 kcal/mol)

| radical | anion | electron affinity (kcal/mol) |
| --- | --- | --- |
| [C]#Cc1nnsc1F | [C-]#Cc1nnsc1F | 85.2 |
| [C]#Cc1nnsc1NN | [C-]#Cc1nnsc1NN | 74.8 |
| C#Cc1nnsc1[N]N | C#Cc1nnsc1[N-]N | 53.8 |
| C#Cc1nnsc1N[NH] | C#Cc1nnsc1N[NH-] | 38.9 |
| [C]#Cc1nnsn1 | [C-]#Cc1nnsn1 | 90.7 |
| [C]#Cc1noc(C(=O)SC)n1 | [C-]#Cc1noc(C(=O)SC)n1 | 91.2 |
| [C]#Cc1noc(Cl)n1 | [C-]#Cc1noc(Cl)n1 | 91.3 |
| [C]#Cc1noc(NCC(C2CCCS2)S(N)(=O)=O)n1 | [C-]#Cc1noc(NCC(C2CCCS2)S(N)(=O)=O)n1 | 88.7 |
| C#Cc1noc([N]CC(C2CCCS2)S(N)(=O)=O)n1 | C#Cc1noc([N-]CC(C2CCCS2)S(N)(=O)=O)n1 | 79.7 |
| C#Cc1noc(NC[C](C2CCCS2)S(N)(=O)=O)n1 | C#Cc1noc(NC[C-](C2CCCS2)S(N)(=O)=O)n1 | 62.3 |
| C#Cc1noc(NCC(C2CCCS2)S([NH])(=O)=O)n1 | C#Cc1noc(NCC(C2CCCS2)S([NH-])(=O)=O)n1 | 90.8 |